Isomers, computed (gas phase, 298.15 K, from a machine-learned potential, ±0.2 kcal/mol)

C7H13NO2:

| isomer | relative enthalpy (kcal/mol) |
| --- | --- |
| C1CN[C@@H]2COCO[C@@H]2C1 | 0.0 |
| C1CN[C@@H]2COCO[C@H]2C1 | 6.9 |

C10H17F5N2O2:

| isomer | relative enthalpy (kcal/mol) |
| --- | --- |
| CC(C)(C)O[C@@H]1C[C@H](N)N[C@]1(OC(F)(F)F)C(F)F | 0.0 |
| CC(C)(C)O[C@@H]1C[C@@H](N)N[C@]1(OC(F)(F)F)C(F)F | 0.4 |
| CC(C)(C)O[C@@H]1C[C@H](N)N[C@@]1(OC(F)(F)F)C(F)F | 2.6 |
| CC(C)(C)O[C@@H]1C[C@@H](N)N[C@@]1(OC(F)(F)F)C(F)F | 3.2 |